# Calculated interaction energies (isolated molecules, molecules kept rigid in the shapes that they have in contact, zero with the same shapes far apart, ±0.4 kJ/mol)

## [SH-] and c1ccoc1, S···H

distance (Å),energy (kJ/mol)
2.13,-24.6
2.33,-33.2
2.53,-35.2
2.73,-33.9
2.93,-31.2
3.23,-26.4
3.53,-21.7
4.03,-15.5
4.53,-11.1
5.53,-5.7
6.53,-3.2
8.53,-1.5

## ClN1CCCO1 and Fc1ccccc1, Cl···C

distance (Å),energy (kJ/mol)
3.35,-8.0
3.55,-13.5
3.75,-14.8
3.95,-14.0
4.15,-12.5
4.45,-9.9
4.75,-7.6
5.25,-4.8
5.75,-3.1
6.75,-1.4
7.75,-0.8
9.75,-0.3

## [F-] and c1ccoc1, F···H

distance (Å),energy (kJ/mol)
1.16,-34.2
1.36,-75.0
1.56,-83.5
1.76,-79.0
1.96,-70.0
2.26,-55.4
2.56,-43.1
3.06,-28.6
3.56,-19.5
4.56,-9.8
5.56,-5.2
7.56,-1.9

## [SiH3]N1CCCO1 and ClC(Cl)Cl, O···Cl

distance (Å),energy (kJ/mol)
3.07,-17.9
3.27,-26.9
3.47,-29.1
3.67,-27.8
3.87,-24.8
4.17,-19.7
4.47,-15.0
4.97,-9.3
5.47,-5.8
6.47,-2.4
7.47,-1.1
9.47,-0.3